Electron affinities of radicals, computed (isolated molecules, 298.15 K, ±2 kJ/mol)

| radical | anion | electron affinity (kJ/mol) |
| --- | --- | --- |
| O=C1OC(CO)C[C]1S | O=C1OC(CO)C[C-]1S | 192.3 |
| O=C1OC(CO)CC1[S] | O=C1OC(CO)CC1[S-] | 272.5 |